# Tautomeric equilibria, computed (gas phase, 298.15 K, from a machine-learned potential, ±0.5 kcal/mol)

tautomer A: tautomer B, ΔH (A to B) (kcal/mol), ΔG (A to B) (kcal/mol)
Nc1ccc2ccc(F)nc2c1: N=c1ccc2ccc(F)[nH]c-2c1, 31.6, 31.4
Nc1ccc2ccc(N)nc2c1: N=c1ccc2ccc(N)[nH]c-2c1, 30.0, 29.7
Nc1ccc2ccc(N)nc2c1: N=c1ccc2ccc(N)cc2[nH]1, 8.9, 8.8
Nc1ccc2ccc(O)nc2c1: N=C1C=CC2=CCC(O)=NC2=C1, 31.5, 31.2
Nc1ccc2ccc(O)nc2c1: N=c1ccc2ccc(O)[nH]c-2c1, 32.2, 31.9
Nc1ccc2ccc(O)nc2c1: Nc1ccc2c(c1)=NC(=O)CC=2, 31.8, 30.8
Nc1ccc2ccc(O)nc2c1: Nc1ccc2ccc(=O)[nH]c2c1, -3.0, -3.2
Nc1ccc2ccc(S)cc2n1: Nc1ccc2c(n1)CC(=S)C=C2, 16.1, 16.0
Nc1ccc2ccc(S)cc2n1: N=C1C=CC2C=CC(S)=CC2=N1, 47.5, 47.2
Nc1ccc2ccc(S)cc2n1: N=C1C=CC2=CCC(S)=CC2=N1, 36.2, 35.9
Nc1ccc2ccc(S)cc2n1: N=c1ccc2ccc(S)cc2[nH]1, 9.4, 9.1
Nc1ccc2ccc(S)nc2c1: N=C1C=CC2=CCC(=S)NC2=C1, 26.1, 26.0
Nc1ccc2ccc(S)nc2c1: Nc1ccc2c(c1)=NC(=S)CC=2, 35.0, 34.6
Nc1ccc2ccc(S)nc2c1: N=C1C=CC2=CCC(S)=NC2=C1, 33.0, 32.7
Nc1ccc2ccc([N+](=O)[O-])cc2n1: N=c1ccc2ccc([N+](=O)[O-])cc2[nH]1, 9.7, 9.7
Nc1ccc2ccc([N+](=O)[O-])nc2c1: N=c1ccc2ccc([N+](=O)[O-])[nH]c-2c1, 25.5, 25.5
O=C(O)c1ccc2ccc(O)cc2n1: O=C1C=Cc2ccc(C(=O)O)nc2C1, 10.3, 9.6
O=C(O)c1ccc2ccc(O)cc2n1: O=C(O)c1ccc2ccc(=O)cc-2[nH]1, 15.1, 14.7
O=C(O)c1ccc2ccc(S)cc2n1: O=C(O)c1ccc2c(n1)CC(=S)C=C2, 16.5, 16.4
O=C(O)c1ccc2ccc(S)cc2n1: O=C(O)c1ccc2ccc(=S)cc-2[nH]1, 16.4, 16.6
O=C(O)c1ccc2ccc(S)nc2c1: O=C(O)c1ccc2ccc(=S)[nH]c2c1, -1.9, -1.5
O=C(O)c1ccc2ccc(S)nc2c1: O=C(O)c1ccc2c(c1)=NC(=S)CC=2, 39.3, 39.0
O=Cc1ccc2ccc(O)nc2c1: O=Cc1ccc2c(c1)=NC(=O)CC=2, 36.2, 35.2
O=Cc1ccc2ccc(O)nc2c1: O=Cc1ccc2ccc(=O)[nH]c2c1, -2.2, -2.4
O=Cc1ccc2ccc(S)nc2c1: O=Cc1ccc2ccc(=S)[nH]c2c1, -1.4, -1.1